Reaction thermochemistry (calculated, gas phase, 298.15 K, from a machine-learned potential, ±3 kJ/mol)

reaction	type	reaction enthalpy (kJ/mol)	Gibbs energy of reaction (kJ/mol)
C=CCC(C)CC(C)=O + ClCl (chlorine) ⇌ C=CCC(C)(Cl)CC(C)=O + Cl (hydrogen chloride)	chlorination of a saturated carbon	-137.7	-131.3
C=CCC(C)CC(C)=O + C=CC=C (1,3-butadiene) ⇌ CC(=O)CC(C)CC1CC=CCC1	Diels-Alder reaction with 1,3-butadiene	-162.0	-98.2